Bond dissociation enthalpies, calculated (isolated molecules, 298.15 K, some bonds left out, machine-learned potential, ±2 kJ/mol)

N#Cc1ccc(CSC(=O)C[N+](=O)[O-])cc1:

bond: radicals formed, bond dissociation enthalpy (kJ/mol)
C-N: [CH2]C(=O)SCc1ccc(C#N)cc1 + O=[N+][O-], 207.0
C-S: [CH2]c1ccc(C#N)cc1 + O=C([S])C[N+](=O)[O-], 270.3
C-S: N#Cc1ccc(C[S])cc1 + O=[C]C[N+](=O)[O-], 319.3
C-C: N#Cc1ccc(CS[C]=O)cc1 + [CH2][N+](=O)[O-], 324.3
C-H: N#Cc1ccc([CH]SC(=O)C[N+](=O)[O-])cc1 + [H] (hydrogen atom), 358.3
C-H: N#Cc1ccc(CSC(=O)[CH][N+](=O)[O-])cc1 + [H] (hydrogen atom), 409.3
C-C: N#Cc1cc[c]cc1 + [CH2]SC(=O)C[N+](=O)[O-], 411.3
C-H: N#Cc1c[c]c(CSC(=O)C[N+](=O)[O-])cc1 + [H] (hydrogen atom), 474.7
C-H: N#Cc1[c]cc(CSC(=O)C[N+](=O)[O-])cc1 + [H] (hydrogen atom), 480.3
C-C: [C]#N + O=C(C[N+](=O)[O-])SCc1cc[c]cc1, 558.5

COC(=O)c1cc(F)nc(C=O)c1:

C-O: [CH3] (methyl radical) + [O]C(=O)c1cc(F)nc(C=O)c1, 377.8
C-H: COC(=O)c1cc(F)nc([C]=O)c1 + [H] (hydrogen atom), 392.1
C-C: COC(=O)c1c[c]nc(F)c1 + [CH]=O (formyl radical), 396.3
C-H: [CH2]OC(=O)c1cc(F)nc(C=O)c1 + [H] (hydrogen atom), 417.4
C-O: C[O] (methoxy radical) + O=[C]c1cc(F)nc(C=O)c1, 429.7
C-C: CO[C]=O + O=Cc1c[c]cc(F)n1, 443.4
C-H: COC(=O)c1[c]c(F)nc(C=O)c1 + [H] (hydrogen atom), 489.3
C-H: COC(=O)c1[c]c(C=O)nc(F)c1 + [H] (hydrogen atom), 492.2
C-F: COC(=O)c1c[c]nc(C=O)c1 + [F] (fluorine atom), 528.7

O=[N+]([O-])c1ccc2cccc(F)c2c1:

C-N: O=[N+][O-] + Fc1cccc2cc[c]cc12, 306.7
C-H: O=[N+]([O-])c1ccc2c[c]cc(F)c2c1 + [H] (hydrogen atom), 474.3
C-H: O=[N+]([O-])c1c[c]c2cccc(F)c2c1 + [H] (hydrogen atom), 477.1
C-H: O=[N+]([O-])c1ccc2[c]ccc(F)c2c1 + [H] (hydrogen atom), 478.5
C-H: O=[N+]([O-])c1[c]cc2cccc(F)c2c1 + [H] (hydrogen atom), 484.3
C-H: O=[N+]([O-])c1ccc2cc[c]c(F)c2c1 + [H] (hydrogen atom), 484.8
C-H: O=[N+]([O-])c1[c]c2c(F)cccc2cc1 + [H] (hydrogen atom), 489.9
C-F: O=[N+]([O-])c1ccc2ccc[c]c2c1 + [F] (fluorine atom), 528.8

C1NC2CSOC2N1:

C-H: [CH]1SOC2NCNC12 + [H] (hydrogen atom), 384.9
C-H: [CH]1NC2CSOC2N1 + [H] (hydrogen atom), 386.4
N-H: C1[N]C2CSOC2N1 + [H] (hydrogen atom), 394.6
C-H: C1N[C]2CSOC2N1 + [H] (hydrogen atom), 396.1
C-H: C1N[C]2OSCC2N1 + [H] (hydrogen atom), 398.4
N-H: C1[N]C2OSCC2N1 + [H] (hydrogen atom), 409.8

C[Si](C)(C)CC(O)C(O)c1ccc([N+](=O)[O-])cc1:

C-C: C[Si](C)(C)C[CH]O + O=[N+]([O-])c1ccc([CH]O)cc1, 300.9
C-H: C[Si](C)(C)CC(O)[C](O)c1ccc([N+](=O)[O-])cc1 + [H] (hydrogen atom), 343.8
C-O: C[Si](C)(C)CC(O)[CH]c1ccc([N+](=O)[O-])cc1 + [OH] (hydroxyl radical), 359.0
C-C: [CH2][Si](C)(C)C + O=[N+]([O-])c1ccc(C(O)[CH]O)cc1, 364.0
C-Si: C[Si](C)C + [CH2]C(O)C(O)c1ccc([N+](=O)[O-])cc1, 384.9
C-H: C[Si](C)(C)C[C](O)C(O)c1ccc([N+](=O)[O-])cc1 + [H] (hydrogen atom), 390.1
C-Si: [CH3] (methyl radical) + C[Si](C)CC(O)C(O)c1ccc([N+](=O)[O-])cc1, 391.3
C-O: C[Si](C)(C)C[CH]C(O)c1ccc([N+](=O)[O-])cc1 + [OH] (hydroxyl radical), 405.0
C-H: C[Si](C)(C)[CH]C(O)C(O)c1ccc([N+](=O)[O-])cc1 + [H] (hydrogen atom), 407.5
C-C: C[Si](C)(C)CC(O)[CH]O + O=[N+]([O-])c1cc[c]cc1, 421.8
C-H: [CH2][Si](C)(C)CC(O)C(O)c1ccc([N+](=O)[O-])cc1 + [H] (hydrogen atom), 423.6
O-H: C[Si](C)(C)CC(O)C([O])c1ccc([N+](=O)[O-])cc1 + [H] (hydrogen atom), 443.6
O-H: C[Si](C)(C)CC([O])C(O)c1ccc([N+](=O)[O-])cc1 + [H] (hydrogen atom), 445.7
C-H: C[Si](C)(C)CC(O)C(O)c1[c]cc([N+](=O)[O-])cc1 + [H] (hydrogen atom), 475.0
C-H: C[Si](C)(C)CC(O)C(O)c1c[c]c([N+](=O)[O-])cc1 + [H] (hydrogen atom), 482.8

NC1CCN(C(=O)O)CC1:

C-N: [NH2] (amino radical) + O=C(O)N1CC[CH]CC1, 362.2
C-H: N[C]1CCN(C(=O)O)CC1 + [H] (hydrogen atom), 381.1
C-H: NC1C[CH]N(C(=O)O)CC1 + [H] (hydrogen atom), 406.0
C-N: NC1CC[N]CC1 + O=[C]O, 409.5
N-H: [NH]C1CCN(C(=O)O)CC1 + [H] (hydrogen atom), 422.0
C-H: NC1[CH]CN(C(=O)O)CC1 + [H] (hydrogen atom), 422.5
C-O: NC1CCN([C]=O)CC1 + [OH] (hydroxyl radical), 450.2
O-H: NC1CCN(C([O])=O)CC1 + [H] (hydrogen atom), 450.8

C=CC1(C)CCCCCCC1:

C-C: C=C[C]1CCCCCCC1 + [CH3] (methyl radical), 289.1
C-C: [CH]=C (vinyl radical) + C[C]1CCCCCCC1, 390.1
C-H: C=CC1(C)CC[CH]CCCC1 + [H] (hydrogen atom), 394.6
C-H: C=CC1(C)C[CH]CCCCC1 + [H] (hydrogen atom), 396.0
C-H: C=CC1(C)[CH]CCCCCC1 + [H] (hydrogen atom), 397.6
C-H: C=CC1(C)CCC[CH]CCC1 + [H] (hydrogen atom), 401.8
C-H: [CH2]C1(C=C)CCCCCCC1 + [H] (hydrogen atom), 426.0
C-H: C=[C]C1(C)CCCCCCC1 + [H] (hydrogen atom), 448.1
C-H: [CH]=CC1(C)CCCCCCC1 + [H] (hydrogen atom), 463.3

NS(=O)(=O)C1OCCCC1NC(=O)Nc1cccc2c1CCCC2:

C-S: N[S](=O)=O + O=C(Nc1cccc2c1CCCC2)NC1[CH]OCCC1, 301.8
N-S: [NH2] (amino radical) + O=C(Nc1cccc2c1CCCC2)NC1CCCOC1[S](=O)=O, 322.0
C-N: NS(=O)(=O)C1OCCCC1N[C]=O + [NH]c1cccc2c1CCCC2, 344.9
C-H: NS(=O)(=O)C1OCCCC1NC(=O)Nc1cccc2c1[CH]CCC2 + [H] (hydrogen atom), 358.0
C-H: NS(=O)(=O)C1OCCCC1NC(=O)Nc1cccc2c1CCC[CH]2 + [H] (hydrogen atom), 368.0
N-H: NS(=O)(=O)C1OCCCC1NC(=O)[N]c1cccc2c1CCCC2 + [H] (hydrogen atom), 379.1
C-H: NS(=O)(=O)[C]1OCCCC1NC(=O)Nc1cccc2c1CCCC2 + [H] (hydrogen atom), 396.0
C-H: NS(=O)(=O)C1OCCC[C]1NC(=O)Nc1cccc2c1CCCC2 + [H] (hydrogen atom), 404.1
C-H: NS(=O)(=O)C1O[CH]CCC1NC(=O)Nc1cccc2c1CCCC2 + [H] (hydrogen atom), 406.9
C-N: [NH]C1CCCOC1S(N)(=O)=O + O=[C]Nc1cccc2c1CCCC2, 411.4
C-H: NS(=O)(=O)C1OCCCC1NC(=O)Nc1cccc2c1C[CH]CC2 + [H] (hydrogen atom), 412.9
C-H: NS(=O)(=O)C1OCCCC1NC(=O)Nc1cccc2c1CC[CH]C2 + [H] (hydrogen atom), 414.9
C-H: NS(=O)(=O)C1OCC[CH]C1NC(=O)Nc1cccc2c1CCCC2 + [H] (hydrogen atom), 419.9
C-H: NS(=O)(=O)C1OC[CH]CC1NC(=O)Nc1cccc2c1CCCC2 + [H] (hydrogen atom), 420.6
N-H: NS(=O)(=O)C1OCCCC1[N]C(=O)Nc1cccc2c1CCCC2 + [H] (hydrogen atom), 423.0
N-H: [NH]S(=O)(=O)C1OCCCC1NC(=O)Nc1cccc2c1CCCC2 + [H] (hydrogen atom), 448.2
C-N: [NH]C(=O)NC1CCCOC1S(N)(=O)=O + [c]1cccc2c1CCCC2, 449.7
C-H: NS(=O)(=O)C1OCCCC1NC(=O)Nc1cc[c]c2c1CCCC2 + [H] (hydrogen atom), 470.1
C-H: NS(=O)(=O)C1OCCCC1NC(=O)Nc1c[c]cc2c1CCCC2 + [H] (hydrogen atom), 471.7
C-H: NS(=O)(=O)C1OCCCC1NC(=O)Nc1[c]ccc2c1CCCC2 + [H] (hydrogen atom), 475.7